Electron affinities of radicals (computed, gas phase, 298.15 K, ±0.6 kcal/mol)

| radical | anion | electron affinity (kcal/mol) |
| --- | --- | --- |
| COC(=O)[CH]C(C)C[N+](=O)[O-] | COC(=O)[CH-]C(C)C[N+](=O)[O-] | 47.9 |
| CS(=O)(=O)CNC(=O)O[CH]C(N)=O | CS(=O)(=O)CNC(=O)O[CH-]C(N)=O | 49.4 |
| [S]CSCCc1ccccc1 | [S-]CSCCc1ccccc1 | 57.9 |
| CS(=O)(=O)[CH]NC(=O)OCC(N)=O | CS(=O)(=O)[CH-]NC(=O)OCC(N)=O | 60.5 |
| NC(=O)[C](CO)C(=O)NCCO | NC(=O)[C-](CO)C(=O)NCCO | 67.4 |
| [CH2]S(=O)(=O)CNC(=O)OCC(N)=O | [CH2-]S(=O)(=O)CNC(=O)OCC(N)=O | 71.6 |
| NC(=O)C(CO)C(=O)[N]CCO | NC(=O)C(CO)C(=O)[N-]CCO | 80.9 |
| CS(=O)(=O)CNC(=O)OCC([NH])=O | CS(=O)(=O)CNC(=O)OCC([NH-])=O | 81.9 |
| [NH]C(=O)C(CO)C(=O)NCCO | [NH-]C(=O)C(CO)C(=O)NCCO | 84.7 |
| CS(=O)(=O)C[N]C(=O)OCC(N)=O | CS(=O)(=O)C[N-]C(=O)OCC(N)=O | 89.8 |
| N#Cc1ccc(C=COP([O])(=O)O)cc1 | N#Cc1ccc(C=COP(=O)([O-])O)cc1 | 105.9 |